# Enthalpies of homolysis of FC1C=CC=C1 (computed, gas phase, 298.15 K, from a machine-learned potential, ±0.4 kcal/mol)

| bond | radicals formed | enthalpy of homolysis (kcal/mol) |
| --- | --- | --- |
| C-F | [F] + [CH]1C=CC=C1 | 90.0 |
| C-H | F[C]1C=CC=C1 + [H] | 75.3 |
| C-H | FC1[C]=CC=C1 + [H] | 117.1 |
| C-H | FC1C=[C]C=C1 + [H] | 115.5 |